Geometry, computed (gas phase, Å, at the energy minimum):

CCc1ccc2ccc(C(=O)O)cc2n1, C12H11NO2

Rotational constants (GHz): 1.415, 0.322, 0.269

26
CCc1ccc2ccc(C(=O)O)cc2n1 C12H11NO2
H -3.75 -0.66 -0.19
C -3.00 1.31 -0.68
N -0.86 0.20 -0.73
H 0.81 -1.46 -1.78
C 0.38 -0.05 -0.21
C 0.02 1.51 1.60
C 2.17 0.27 1.42
H -1.90 2.46 1.53
C -1.63 1.07 -0.11
C 2.45 -1.27 -0.41
H 2.54 0.77 2.31
H -2.96 1.13 -1.75
H 0.35 2.02 2.49
O 4.46 -2.52 -0.72
C -1.22 1.75 1.07
H -5.01 0.54 -0.45
H 3.94 -0.88 1.10
H -4.09 0.55 1.05
H 3.45 -3.40 -2.54
C 2.95 -0.63 0.76
C 0.87 0.58 0.95
C 1.20 -0.98 -0.89
C 3.35 -2.24 -1.09
C -4.03 0.38 -0.03
O 2.79 -2.79 -2.18
H -3.29 2.35 -0.52

CCc1ccc2ccc(C(C)(C)C)cc2n1, C15H19N

Rotational constants (GHz): 1.200, 0.275, 0.241

35
CCc1ccc2ccc(C(C)(C)C)cc2n1 C15H19N
C 1.23 -2.84 1.77
C -0.43 2.74 -2.13
C 0.12 0.46 -0.50
H 4.20 -1.51 0.84
H 5.00 -1.59 3.21
C -0.10 -2.67 1.51
H -3.30 0.88 -2.59
C -0.51 -1.55 0.74
C -2.52 2.82 -0.79
C -1.86 -1.28 0.42
H -2.72 2.29 -3.47
N 1.81 -0.85 0.55
H 3.90 -3.10 1.55
H 3.37 -2.01 3.75
C -2.19 -0.18 -0.33
C 0.49 -0.67 0.28
H 3.68 -0.43 3.03
H -1.79 0.78 -3.49
H -3.23 0.00 -0.56
H -3.41 2.29 -0.44
C 2.17 -1.90 1.27
C -2.41 1.43 -2.87
H -2.63 -1.95 0.77
H 1.58 -3.68 2.35
C -1.19 0.71 -0.81
H -0.79 3.57 -2.73
C 3.94 -1.49 2.98
H -0.84 -3.37 1.87
C 3.62 -2.05 1.60
H 0.92 1.10 -0.83
C -1.63 1.91 -1.64
H 0.14 3.15 -1.30
H -2.86 3.67 -1.38
H 0.24 2.14 -2.74
H -1.98 3.19 0.08